Calculated conformers (isolated molecules, atoms numbered as in the SMILES, hydrogens last, from a machine-learned potential, ±0.004 eV)

CC(C)/C=C/c1cccc(C(F)(F)F)c1

conformer: shape, relative energy (eV)
- 1: C1-C2-C4-C5 -119°; C4-C5-C6-C7 -167°; C9-C10-C11-F12 37°, 0.000
- 2: C1-C2-C4-C5 -119°; C4-C5-C6-C7 -14°; C9-C10-C11-F12 -33°, 0.004

CC(C)/C=C\c1cccc(C(F)(F)F)c1

- 1: C1-C2-C4-C5 127°; C4-C5-C6-C7 -140°; C9-C10-C11-F12 34°, 0.000
- 2: C1-C2-C4-C5 127°; C4-C5-C6-C7 42°; C9-C10-C11-F12 -86°, 0.009
- 3: C1-C2-C4-C5 -127°; C4-C5-C6-C7 -42°; C9-C10-C11-F12 169°, 0.010
- 4: C1-C2-C4-C5 127°; C4-C5-C6-C7 42°; C9-C10-C11-F12 -148°, 0.010
- 5: C1-C2-C4-C5 -104°; C4-C5-C6-C7 -116°; C9-C10-C11-F12 97°, 0.171